# Isomers (computed, isolated molecules, 298.15 K)

## C11H9N5 (±0.7 kcal/mol)

isomer	enthalpy above the lowest of these (kcal/mol)
c1cc(Cc2cc3[nH]ccc3nn2)cnn1	52.6
C(=C\c1n[nH]c2ccccc12)/c1cn[nH]n1	37.5
c1cc(Cc2nnn[nH]2)c2cccnc2c1	27.3
c1cc(Cc2ncc[nH]2)c2ncnnc2c1	24.3
c1ncc2ccc(Cc3cn[nH]n3)cc2n1	20.5
c1cnc(Cc2cnc3[nH]cnc3c2)nc1	0.0

## C16H22N6OS (±0.3 kcal/mol)

isomer	enthalpy above the lowest of these (kcal/mol)
C[C@H](c1ccc2nnncc2n1)[C@H]1N[C@@H]2CCSCN[C@@H]2CCO1	5.4
C[C@H](c1ccc2nnncc2n1)[C@@H]1N[C@H]2CCSCN[C@@H]2CCO1	1.7
C[C@H](c1ccc2nnncc2n1)[C@H]1N[C@H]2CCSCN[C@@H]2CCO1	1.7
C[C@H](c1ccc2nnncc2n1)[C@@H]1N[C@H]2CCSCN[C@H]2CCO1	0.0

## C5H9BO (±0.3 kcal/mol)

isomer	enthalpy above the lowest of these (kcal/mol)
C#CCBCCO	34.6
CC#CCBOC	0.0

## C9H16O2 (±0.2 kcal/mol)

isomer	enthalpy above the lowest of these (kcal/mol)
CC(=O)O/C=C/CC(C)(C)C	0.5
CC(=O)O/C=C\CC(C)(C)C	0.0

## C12H15NO (±0.2 kcal/mol)

isomer	enthalpy above the lowest of these (kcal/mol)
COC/C=C(/c1ccncc1)C1CC1	0.1
COC/C=C(\c1ccncc1)C1CC1	0.0

## C11H12O2 (±0.2 kcal/mol)

isomer	enthalpy above the lowest of these (kcal/mol)
O=C[C@H](O)/C=C\Cc1ccccc1	1.3
O=C[C@H](O)/C=C/Cc1ccccc1	0.0

## C9H11ClO2 (±0.2 kcal/mol)

isomer	enthalpy above the lowest of these (kcal/mol)
COC(=O)/C=C/C=C\C=C/CCl	3.2
COC(=O)/C=C/C=C/C=C\CCl	1.5
COC(=O)/C=C/C=C\C=C\CCl	1.5
COC(=O)/C=C/C=C/C=C/CCl	0.0

## C12H14ClN5O2S2 (±0.3 kcal/mol)

isomer	enthalpy above the lowest of these (kcal/mol)
N#C[C@H]1SCCCSC[C@@]1(Cc1nncn1C=O)/C(Cl)=N\O	5.5
N#C[C@H]1SCCCSC[C@]1(Cc1nncn1C=O)/C(Cl)=N\O	5.0
N#C[C@H]1SCCCSC[C@]1(Cc1nncn1C=O)/C(Cl)=N/O	0.2
N#C[C@H]1SCCCSC[C@@]1(Cc1nncn1C=O)/C(Cl)=N/O	0.0